Conformers (calculated, gas phase, atoms numbered as in the SMILES, hydrogens last, ±0.4 kJ/mol):

**C=C(CO/C=C\C#CC)c1ccc(OC)cc1**

conformer	shape	relative energy (kJ/mol)
1	C1-C2-C3-O4 -15°; C2-C3-O4-C5 -80°; C3-O4-C5-C6 0°; C1-C2-C10-C11 -153°; C12-C13-O14-C15 179°	0.00
2	C1-C2-C3-O4 -15°; C2-C3-O4-C5 -80°; C3-O4-C5-C6 0°; C1-C2-C10-C11 -153°; C12-C13-O14-C15 -179°	0.18
3	C1-C2-C3-O4 -131°; C2-C3-O4-C5 67°; C3-O4-C5-C6 -137°; C1-C2-C10-C11 35°; C12-C13-O14-C15 -178°	2.40
4	C1-C2-C3-O4 -131°; C2-C3-O4-C5 66°; C3-O4-C5-C6 -140°; C1-C2-C10-C11 33°; C12-C13-O14-C15 -178°	4.12
5	C1-C2-C3-O4 2°; C2-C3-O4-C5 -176°; C3-O4-C5-C6 -3°; C1-C2-C10-C11 -36°; C12-C13-O14-C15 2°	7.13

**O=C(NCCc1ccccc1)NCC1CC1**

conformer	shape	relative energy (kJ/mol)
1	O1-C2-N3-C4 -13°; C2-N3-C4-C5 -64°; N3-C4-C5-C6 -47°; C4-C5-C6-C7 -61°; O1-C2-N12-C13 169°	0.00
2	O1-C2-N3-C4 -12°; C2-N3-C4-C5 174°; N3-C4-C5-C6 59°; C4-C5-C6-C7 -105°; O1-C2-N12-C13 -11°	2.66
3	O1-C2-N3-C4 13°; C2-N3-C4-C5 -172°; N3-C4-C5-C6 -60°; C4-C5-C6-C7 -74°; O1-C2-N12-C13 5°	4.54
4	O1-C2-N3-C4 -14°; C2-N3-C4-C5 170°; N3-C4-C5-C6 59°; C4-C5-C6-C7 74°; O1-C2-N12-C13 -11°	6.59